**Geometry (calculated, gas phase, Å, at the energy minimum)**

O=C[C@@H]1CC[C@@H](/C=N/O)CSC1, C8H13NO2S

Rotational constants (GHz): 1.871, 0.399, 0.350

25
O=C[C@@H]1CC[C@@H](/C=N/O)CSC1
C 2.9967 -1.5453 -0.7715
C 1.5043 -1.4338 -0.5593
O 3.7894 -1.9051 0.0631
C 1.1262 -1.6769 0.8963
C -0.6313 1.1516 0.3321
H 3.3422 -1.2610 -1.7835
C -0.4289 0.2590 -0.8922
H 0.0864 1.9770 0.2704
C -0.4057 0.4595 1.6815
H -2.2211 2.5045 1.1445
S 1.2386 -0.2276 1.9671
H 1.6765 0.6992 -0.7835
H -1.0439 -0.6401 -0.8040
H -0.8206 0.7995 -1.7530
C 1.0361 -0.1025 -1.1585
C -2.0013 1.7615 0.3791
H -4.7007 1.7329 -0.8346
O -4.1078 2.0836 -0.1666
H 1.0638 -2.2414 -1.1594
H 1.7984 -2.4200 1.3211
H -1.1389 -0.3390 1.8160
H 1.2022 -0.1523 -2.2364
N -2.9122 1.3977 -0.4307
H 0.1088 -2.0589 0.9733
H -0.5572 1.1781 2.4886

O=C[C@@H]1CC[C@H](/C=N/O)CSC1, C8H13NO2S

Rotational constants (GHz): 1.168, 0.481, 0.408

25
O=C[C@@H]1CC[C@H](/C=N/O)CSC1
H 0.0089 0.6385 -2.5884
H -0.2708 2.3330 0.4104
H -0.2750 -1.7955 -2.7866
H 1.5027 1.5389 -0.7958
H 0.4213 -2.0515 -1.2016
C 0.5714 -0.0241 -1.9181
H -1.1886 1.5721 -0.8703
C -1.2384 0.5180 1.0014
C -0.5037 1.3692 -0.0469
C -0.1615 -1.3499 -1.7994
H -2.1753 -1.4075 1.2291
H 0.9557 -0.7182 4.4578
H 2.5071 0.7027 -2.7133
C 1.9160 -0.2236 -2.5793
H -0.4785 -1.5057 0.8329
C -1.3932 -0.9544 0.6221
H 1.2416 0.0855 0.1384
C -0.5618 0.6739 2.3315
O 0.5846 0.0991 4.1189
S -1.8264 -1.2599 -1.1043
N 0.0019 -0.3096 2.9100
H -2.2373 0.9523 1.1063
H -0.5363 1.6597 2.7937
O 2.3559 -1.2858 -2.9444
C 0.7796 0.7429 -0.6041